Computed positions (Å), relaxed molecules. Atoms in the order of the SMILES, hydrogens last

atom x y z
C1 2.027 2.540 -0.560
C2 0.774 1.823 -0.351
C3 -0.266 1.230 -0.182
C4 -1.504 0.556 0.012
C5 -1.617 -0.769 0.239
C6 -0.491 -1.674 0.314
C7 -0.655 -2.981 0.535
Br8 0.787 -4.179 0.639
H9 2.021 3.048 -1.523
H10 2.873 1.856 -0.539
H11 2.173 3.289 0.217
H12 -2.400 1.161 -0.029
H13 -2.606 -1.187 0.373
H14 0.501 -1.262 0.185
H15 -1.617 -3.451 0.671

Bonds of each atom but hydrogen, with their lengths:
C1: C2 1.459, H9 1.089, H10 1.088, H11 1.089
C2: C1 1.459, C3 1.209
C3: C2 1.209, C4 1.423
C4: C3 1.423, C5 1.349, H12 1.082
C5: C4 1.349, C6 1.447, H13 1.082
C6: C5 1.447, C7 1.336, H14 1.082
C7: C6 1.336, Br8 1.878, H15 1.079
Br8: C7 1.878

Double bonds: C4=C5, C6=C7
Triple bond: C2#C3

C4=C5 Z: C3 and C6 on the same side
C6=C7 E: C5 and Br8 on opposite sides

SMILES: CC#C/C=C\C=C\Br

---

atom x y z
N1 -0.239 -4.520 2.530
C2 -0.251 -3.176 2.684
O3 -0.649 -2.654 3.717
C4 0.263 -2.369 1.513
C5 -0.432 -1.016 1.408
O6 -0.214 -0.240 2.571
C7 0.124 -0.202 0.245
O8 1.487 0.097 0.486
C9 -0.697 1.067 0.013
C10 -0.278 1.800 -1.229
C11 -0.895 1.523 -2.448
C12 -0.491 2.162 -3.616
C13 0.541 3.093 -3.577
C14 1.162 3.379 -2.366
C15 0.755 2.736 -1.202
H16 -0.506 -5.092 3.309
H17 0.116 -4.949 1.699
H18 0.137 -2.925 0.584
H19 1.333 -2.203 1.657
H20 -1.506 -1.174 1.250
H21 -0.408 -0.827 3.317
H22 0.103 -0.811 -0.661
H23 1.522 0.415 1.396
H24 -0.597 1.702 0.895
H25 -1.750 0.787 -0.066
H26 -1.705 0.805 -2.483
H27 -0.985 1.938 -4.551
H28 0.855 3.594 -4.482
H29 1.964 4.103 -2.327
H30 1.244 2.958 -0.263

Bonds of each atom but hydrogen, with their lengths:
N1: C2 1.353, H16 1.003, H17 1.000
C2: N1 1.353, O3 1.224, C4 1.512
O3: C2 1.224
C4: C2 1.512, C5 1.525, H18 1.090, H19 1.092
C5: C4 1.525, O6 1.415, C7 1.525, H20 1.097
O6: C5 1.415, H21 0.969
C7: C5 1.525, O8 1.416, C9 1.529, H22 1.092
O8: C7 1.416, H23 0.965
C9: C7 1.529, C10 1.502, H24 1.091, H25 1.092
C10: C9 1.502, C11 1.394, C15 1.394
C11: C10 1.394, C12 1.391, H26 1.083
C12: C11 1.391, C13 1.390, H27 1.081
C13: C12 1.390, C14 1.391, H28 1.081
C14: C13 1.391, C15 1.391, H29 1.081
C15: C10 1.394, C14 1.391, H30 1.082

Double bond: C2=O3
Aromatic bonds: C10:C11, C10:C15, C11:C12, C12:C13, C13:C14, C14:C15

C5 [C@@H]: H20, O6, C7 clockwise seen from C4
C7 [C@H]: H22, O8, C9 anticlockwise seen from C5

SMILES: NC(=O)C[C@@H](O)[C@H](O)Cc1ccccc1